Geometry and vibrations, computed (gas phase, Å, at the energy minimum):

**CO[C@H]1C[C@]2(C(N)=O)OCS[C@@H]2CS1, C8H13NO3S2**

Frequencies (harmonic, cm-1): 64, 70, 82, 100, 120, 142, 175, 202, 221, 248, 276, 299, 307, 318, 355, 400, 428, 479, 504, 540, 595, 625, 641, 684, 730, 753, 776, 782, 812, 898, 934, 963, 969, 1031, 1040, 1071, 1093, 1105, 1115, 1155, 1173, 1186, 1198, 1214, 1225, 1235, 1256, 1284, 1325, 1330, 1348, 1350, 1383, 1408, 1464, 1474, 1483, 1499, 1516, 1522, 1605, 1774, 2998, 3014, 3049, 3050, 3051, 3085, 3112, 3117, 3119, 3130, 3153, 3603, 3744
Zero-point energy: 566 kJ/mol
Entropy at 298.15 K (vibrations below 60 cm^-1 counted as 60): 498.2 J/(mol K)
Rotational constants (GHz): 0.905, 0.417, 0.358

27
CO[C@H]1C[C@]2(C(N)=O)OCS[C@@H]2CS1 C8H13NO3S2
S -1.74 -0.60 -1.64
H -1.72 0.56 0.46
H 3.70 -0.89 1.82
S 2.16 1.46 -1.67
H 2.49 0.35 2.01
H 1.27 -0.74 -2.01
C 0.92 0.15 -1.48
H -3.89 0.16 1.14
C -0.44 0.61 -1.98
H -0.41 0.76 -3.05
H -0.11 -0.92 1.68
H -4.17 -0.85 -0.30
H -4.42 -1.53 1.32
O 2.64 -1.82 -0.27
O 0.91 1.17 0.66
H -0.05 -1.98 0.27
C -0.18 -0.95 0.59
C -1.56 -0.49 0.18
C 0.97 -0.11 0.03
O -2.48 -1.32 0.82
H 2.62 2.34 0.52
C 2.27 -0.86 0.38
N 2.91 -0.38 1.47
C -3.81 -0.85 0.73
H 1.11 3.04 -0.12
C 1.70 2.13 -0.03
H -0.71 1.56 -1.52

**CO[C@H]1C[C@@]2(C(N)=O)OCS[C@H]2CS1, C8H13NO3S2**

Frequencies (harmonic, cm-1): 36, 66, 80, 96, 112, 144, 193, 201, 224, 251, 283, 288, 292, 329, 368, 401, 456, 473, 501, 563, 604, 622, 644, 713, 740, 748, 768, 783, 808, 869, 933, 957, 968, 1017, 1044, 1059, 1085, 1094, 1129, 1138, 1172, 1184, 1203, 1211, 1221, 1226, 1283, 1288, 1317, 1350, 1353, 1366, 1383, 1401, 1462, 1462, 1476, 1496, 1520, 1523, 1600, 1769, 3002, 3008, 3046, 3052, 3066, 3080, 3104, 3114, 3117, 3134, 3150, 3605, 3748
Zero-point energy: 566 kJ/mol
Entropy at 298.15 K (vibrations below 60 cm^-1 counted as 60): 498.0 J/(mol K)
Rotational constants (GHz): 0.863, 0.444, 0.415

27
CO[C@H]1C[C@@]2(C(N)=O)OCS[C@H]2CS1 C8H13NO3S2
H 2.45 -1.44 0.56
H -2.53 0.01 1.96
C 3.36 0.91 0.61
C 1.71 -0.71 0.20
C 0.34 -1.15 0.67
C -0.84 -0.21 -1.44
H -2.68 2.00 0.43
C -0.87 -0.42 0.08
O -0.97 0.87 0.67
O -2.35 -2.32 -0.16
H 3.66 0.99 -0.44
H 4.00 0.17 1.10
H -1.12 -1.14 -1.94
N -2.81 -0.83 1.49
H -3.59 -1.37 1.82
H 3.48 1.87 1.10
C -1.75 1.77 -0.09
S -2.18 0.99 -1.68
C -2.10 -1.29 0.44
C 0.48 0.33 -1.95
H 0.44 0.47 -3.02
H -1.17 2.68 -0.23
S 1.85 -0.80 -1.61
H 0.22 -2.20 0.43
O 2.00 0.56 0.73
H 0.29 -1.03 1.76
H 0.70 1.29 -1.49